Electron affinities of radicals (calculated, gas phase, 298.15 K, ±0.02 eV):

radical	anion	electron affinity (eV)
C=C(C)C1=CC=C(Br)[N]1	C=C(C)c1ccc(Br)[n-]1	2.445
C=C(C)c1ccc([NH])[nH]1	C=C(C)c1ccc([NH-])[nH]1	1.278
C=C(C)C1=CC=C(N)[N]1	C=C(C)c1ccc(N)[n-]1	1.613